# Conformers of C=CCC/C(Cl)=N/O (calculated, gas phase, atoms numbered as in the SMILES, hydrogens last, ±0.4 kJ/mol)

conformer	shape	ΔE (kJ/mol)
1	C1-C2-C3-C4 116°; C2-C3-C4-C5 -61°; C3-C4-C5-Cl6 -62°; C5-N7-O8-H16 180°	0.00
2	C1-C2-C3-C4 118°; C2-C3-C4-C5 176°; C3-C4-C5-Cl6 -67°; C5-N7-O8-H16 -180°	1.21
3	C1-C2-C3-C4 -119°; C2-C3-C4-C5 -62°; C3-C4-C5-Cl6 -62°; C5-N7-O8-H16 -179°	1.25
4	C1-C2-C3-C4 -117°; C2-C3-C4-C5 -179°; C3-C4-C5-Cl6 -67°; C5-N7-O8-H16 -179°	1.37
5	C1-C2-C3-C4 -5°; C2-C3-C4-C5 -68°; C3-C4-C5-Cl6 -57°; C5-N7-O8-H16 180°	2.87